Reaction enthalpies from bond strengths, calculated (isolated molecules, 298.15 K, bond dissociation enthalpies in kcal/mol, ±0.5 kcal/mol):

Sc1cccc(Cl)c1 + C -> Cc1ccc(S)cc1Cl + [H][H]
Broken: C-H in Sc1cccc(Cl)c1 115.2, C-H in C 104.7
Formed: C-C in Cc1ccc(S)cc1Cl 106.4, H-H in [H][H] 104.1
ΔH = 219.9 - 210.5 = 9.4 kcal/mol

O=[N+]([O-])C=CBr + C -> C[N+](=O)[O-] + C=CBr
Broken: N-C in O=[N+]([O-])C=CBr 67.3, C-H in C 104.7
Formed: N-C in C[N+](=O)[O-] 60.5, C-H in C=CBr 110.1
ΔH = 172.0 - 170.6 = 1.4 kcal/mol

COCCOC(C)=O + O -> CO + COCCOC=O
Broken: C-C in COCCOC(C)=O 94.0, O-H in O 118.6
Formed: C-O in CO 91.8, C-H in COCCOC=O 98.7
ΔH = 212.6 - 190.5 = 22.1 kcal/mol

O=C(C=CCO)CO + Cl -> OCCl + C=CC(=O)CO
Broken: C-C in O=C(C=CCO)CO 98.5, Cl-H in Cl 103.0
Formed: C-Cl in OCCl 83.2, C-H in C=CC(=O)CO 110.8
ΔH = 201.5 - 194.0 = 7.5 kcal/mol

CCCC(C)CC(=O)O + BrBr -> CCCC(Br)CC(=O)O + CBr
Broken: C-C in CCCC(C)CC(=O)O 88.4, Br-Br in BrBr 46.0
Formed: C-Br in CCCC(Br)CC(=O)O 71.0, C-Br in CBr 70.2
ΔH = 134.4 - 141.2 = -6.8 kcal/mol